# Bonds broken and formed (calculated, isolated molecules, 298.15 K, bond dissociation enthalpies in kcal/mol, from a machine-learned potential, ±0.5 kcal/mol)

C=COP(=O)(OC)OC + methane, C -> COP(C)(=O)OC + vinyl alcohol, C=CO
Broken: P-O in C=COP(=O)(OC)OC 89.5, C-H in methane, C 104.7
Formed: P-C in COP(C)(=O)OC 93.5, O-H in vinyl alcohol, C=CO 85.5
ΔH = 194.2 - 179.0 = 15.2 kcal/mol

C=CP(C)(C)=O + chlorine, ClCl -> CP(C)(=O)C=CCl + hydrogen chloride, Cl
Broken: C-H in C=CP(C)(C)=O 109.9, Cl-Cl in chlorine, ClCl 57.8
Formed: C-Cl in CP(C)(=O)C=CCl 94.6, H-Cl in hydrogen chloride, Cl 103.0
ΔH = 167.7 - 197.6 = -29.9 kcal/mol

C=CP(C)C + hydrogen chloride, Cl -> CP(C)C=CCl + hydrogen, [H][H]
Broken: C-H in C=CP(C)C 109.2, Cl-H in hydrogen chloride, Cl 103.0
Formed: C-Cl in CP(C)C=CCl 94.3, H-H in hydrogen, [H][H] 104.1
ΔH = 212.2 - 198.4 = 13.8 kcal/mol